Computed effects of one substituent (gas phase, 298.15 K, ±0.5 kcal/mol)

**Deprotonation enthalpy**

{"substituent": "methylsulfonyl", "molecule": "CS(=O)(=O)C(C(=O)O)C(=O)O", "product": "CS(=O)(=O)C(C(=O)[O-])C(=O)O", "deprotonation_enthalpy_kcal_per_mol": 312.2}
{"substituent": "difluoromethyl", "molecule": "O=C(O)C(C(=O)O)C(F)F", "product": "O=C([O-])C(C(=O)O)C(F)F", "deprotonation_enthalpy_kcal_per_mol": 313.3}
{"substituent": "mercapto", "molecule": "O=C(O)C(S)C(=O)O", "product": "O=C([O-])C(S)C(=O)O", "deprotonation_enthalpy_kcal_per_mol": 313.6}
{"substituent": "chloromethyl", "molecule": "O=C(O)C(CCl)C(=O)O", "product": "O=C([O-])C(CCl)C(=O)O", "deprotonation_enthalpy_kcal_per_mol": 314.8}
{"substituent": "carboxymethyl", "molecule": "O=C(O)CC(C(=O)O)C(=O)O", "product": "O=C(O)CC(C(=O)[O-])C(=O)O", "deprotonation_enthalpy_kcal_per_mol": 315.2}
{"substituent": "oxiranyl", "molecule": "O=C(O)C(C(=O)O)C1CO1", "product": "O=C([O-])C(C(=O)O)C1CO1", "deprotonation_enthalpy_kcal_per_mol": 317.9}
{"substituent": "isopropyl", "molecule": "CC(C)C(C(=O)O)C(=O)O", "product": "CC(C)C(C(=O)[O-])C(=O)O", "deprotonation_enthalpy_kcal_per_mol": 319.3}
{"substituent": "trimethylsilyl", "molecule": "C[Si](C)(C)C(C(=O)O)C(=O)O", "product": "C[Si](C)(C)C(C(=O)[O-])C(=O)O", "deprotonation_enthalpy_kcal_per_mol": 320.6}

**Proton affinity**

{"substituent": "nitro", "molecule": "O=[N+]([O-])C1CCN(c2ccccc2)CC1", "product": "O=[N+]([O-])C1CC[NH+](c2ccccc2)CC1", "proton_affinity_kcal_per_mol": 223.1}
{"substituent": "trifluoromethyl", "molecule": "FC(F)(F)C1CCN(c2ccccc2)CC1", "product": "FC(F)(F)C1CC[NH+](c2ccccc2)CC1", "proton_affinity_kcal_per_mol": 224.0}
{"substituent": "cyano", "molecule": "N#CC1CCN(c2ccccc2)CC1", "product": "N#CC1CC[NH+](c2ccccc2)CC1", "proton_affinity_kcal_per_mol": 224.0}
{"substituent": "acetoxy", "molecule": "CC(=O)OC1CCN(c2ccccc2)CC1", "product": "CC(=O)OC1CC[NH+](c2ccccc2)CC1", "proton_affinity_kcal_per_mol": 228.9}
{"substituent": "vinyl", "molecule": "C=CC1CCN(c2ccccc2)CC1", "product": "C=CC1CC[NH+](c2ccccc2)CC1", "proton_affinity_kcal_per_mol": 230.2}
{"substituent": "methyl", "molecule": "CC1CCN(c2ccccc2)CC1", "product": "CC1CC[NH+](c2ccccc2)CC1", "proton_affinity_kcal_per_mol": 231.0}
{"substituent": "ethyl", "molecule": "CCC1CCN(c2ccccc2)CC1", "product": "CCC1CC[NH+](c2ccccc2)CC1", "proton_affinity_kcal_per_mol": 236.5}
{"substituent": "hydroxymethyl", "molecule": "OCC1CCN(c2ccccc2)CC1", "product": "OCC1CC[NH+](c2ccccc2)CC1", "proton_affinity_kcal_per_mol": 238.6}

{"substituent": "H", "molecule": "CC(=N)CCl", "product": "CC(=[NH2+])CCl", "proton_affinity_kcal_per_mol": 219.6}
{"substituent": "ethyl", "molecule": "CCCC(=N)CCl", "product": "CCCC(=[NH2+])CCl", "proton_affinity_kcal_per_mol": 222.7}
{"substituent": "cyclopropyl", "molecule": "N=C(CCl)CC1CC1", "product": "[NH2+]=C(CCl)CC1CC1", "proton_affinity_kcal_per_mol": 223.0}
{"substituent": "propynyl", "molecule": "CC#CCC(=N)CCl", "product": "CC#CCC(=[NH2+])CCl", "proton_affinity_kcal_per_mol": 224.2}
{"substituent": "carbamoyl", "molecule": "N=C(CCl)CC(N)=O", "product": "NC(=O)CC(=[NH2+])CCl", "proton_affinity_kcal_per_mol": 225.4}
{"substituent": "allyl", "molecule": "C=CCCC(=N)CCl", "product": "C=CCCC(=[NH2+])CCl", "proton_affinity_kcal_per_mol": 226.0}
{"substituent": "aminomethyl", "molecule": "N=C(CCl)CCN", "product": "NCCC(=[NH2+])CCl", "proton_affinity_kcal_per_mol": 232.1}